**Proton affinities, calculated (isolated molecules, 298.15 K, ±0.6 kcal/mol)**

Fc1ccc(CC(=S)OCc2ccco2)cc1

ion formed	atom	proton affinity (kcal/mol)
Fc1ccc(CC(=[SH+])OCc2ccco2)cc1	S	209.4
Fc1ccc(CC(=S)[OH+]Cc2ccco2)cc1	O	188.2

Fc1ccc(CC(=S)OCc2cccs2)cc1

ion formed	atom	proton affinity (kcal/mol)
Fc1ccc(CC(=[SH+])OCc2cccs2)cc1	S	207.1

N#CCC(=S)OCC1CO1

ion formed	atom	proton affinity (kcal/mol)
N#CCC(=[SH+])OCC1CO1	S	196.8
N#CCC(=S)OCC1C[OH+]1	O	196.5
[NH+]#CCC(=S)OCC1CO1	N	191.0